**Conformers, calculated (isolated molecules, atoms numbered as in the SMILES, hydrogens last, ±0.4 kJ/mol)**

CC[C@@H]1CC[C@H](CC)[C@@H](O)C1:

conformer: shape | relative energy (kJ/mol)
1: C1-C2-C3-C4 -63°; C5-C6-C7-C8 172°; C6-C9-O10-H29 180°; C2 on C3 equatorial; C7 on C6 axial; O10 on C9 axial | 0.00
2: C1-C2-C3-C4 -174°; C5-C6-C7-C8 172°; C6-C9-O10-H29 -58°; C2 on C3 equatorial; C7 on C6 axial; O10 on C9 axial | 0.03
3: C1-C2-C3-C4 63°; C5-C6-C7-C8 172°; C6-C9-O10-H29 -60°; C2 on C3 equatorial; C7 on C6 axial; O10 on C9 axial | 3.29
4: C1-C2-C3-C4 -65°; C5-C6-C7-C8 -60°; C6-C9-O10-H29 175°; C2 on C3 equatorial; C7 on C6 axial; O10 on C9 axial | 14.49
5: C1-C2-C3-C4 -61°; C5-C6-C7-C8 180°; C6-C9-O10-H29 -48° | 14.76

CC[C@@H]1CC[C@@H](Cl)[C@H]([N+](=O)[O-])C1:

1: C1-C2-C3-C4 -174°; C6-C8-N9-O10 -49°; C2 on C3 equatorial; Cl7 on C6 equatorial; N9 on C8 equatorial | 0.00
2: C1-C2-C3-C4 -63°; C6-C8-N9-O10 134°; C2 on C3 equatorial; Cl7 on C6 equatorial; N9 on C8 equatorial | 0.03
3: C1-C2-C3-C4 63°; C6-C8-N9-O10 -50°; C2 on C3 equatorial; Cl7 on C6 equatorial; N9 on C8 equatorial | 3.39
4: C1-C2-C3-C4 -61°; C6-C8-N9-O10 147° | 24.36
5: C1-C2-C3-C4 -170°; C6-C8-N9-O10 146° | 25.33

CC[C@@H]1CC[C@H](Cl)[C@H]([N+](=O)[O-])C1:

1: C1-C2-C3-C4 -174°; C6-C8-N9-O10 58°; C2 on C3 equatorial; Cl7 on C6 axial; N9 on C8 equatorial | 0.00
2: C1-C2-C3-C4 -63°; C6-C8-N9-O10 57°; C2 on C3 equatorial; Cl7 on C6 axial; N9 on C8 equatorial | 0.15
3: C1-C2-C3-C4 64°; C6-C8-N9-O10 58°; C2 on C3 equatorial; Cl7 on C6 axial; N9 on C8 equatorial | 3.06
4: C1-C2-C3-C4 180°; C6-C8-N9-O10 163°; C2 on C3 axial; Cl7 on C6 equatorial; N9 on C8 axial | 18.35
5: C1-C2-C3-C4 -71°; C6-C8-N9-O10 166°; C2 on C3 axial; Cl7 on C6 equatorial; N9 on C8 axial | 19.56

CC[C@@H]1CC[C@@H](OC(C)=O)[C@H](OC)C1:

1: C1-C2-C3-C4 -63°; C5-C6-O7-C8 -87°; C6-O7-C8-C9 -179°; C6-C11-O12-C13 160°; C2 on C3 equatorial; O7 on C6 equatorial; O12 on C11 equatorial | 0.00
2: C1-C2-C3-C4 -63°; C5-C6-O7-C8 -83°; C6-O7-C8-C9 -179°; C6-C11-O12-C13 98°; C2 on C3 equatorial; O7 on C6 equatorial; O12 on C11 equatorial | 0.29
3: C1-C2-C3-C4 63°; C5-C6-O7-C8 -86°; C6-O7-C8-C9 -179°; C6-C11-O12-C13 157°; C2 on C3 equatorial; O7 on C6 equatorial; O12 on C11 equatorial | 3.30
4: C1-C2-C3-C4 62°; C5-C6-O7-C8 -84°; C6-O7-C8-C9 -179°; C6-C11-O12-C13 100°; C2 on C3 equatorial; O7 on C6 equatorial; O12 on C11 equatorial | 3.62
5: C1-C2-C3-C4 63°; C5-C6-O7-C8 -141°; C6-O7-C8-C9 -174°; C6-C11-O12-C13 -76°; C2 on C3 equatorial; O7 on C6 equatorial; O12 on C11 equatorial | 6.84

CC[C@@H]1CC[C@H](OC(C)=O)[C@@H](OC)C1:

1: C1-C2-C3-C4 -63°; C5-C6-O7-C8 156°; C6-O7-C8-C9 179°; C6-C11-O12-C13 -159°; C2 on C3 equatorial; O7 on C6 axial; O12 on C11 axial | 0.00
2: C1-C2-C3-C4 -173°; C5-C6-O7-C8 154°; C6-O7-C8-C9 -179°; C6-C11-O12-C13 -77°; C2 on C3 equatorial; O7 on C6 axial; O12 on C11 axial | 0.30
3: C1-C2-C3-C4 63°; C5-C6-O7-C8 155°; C6-O7-C8-C9 -180°; C6-C11-O12-C13 -83°; C2 on C3 equatorial; O7 on C6 axial; O12 on C11 axial | 2.14
4: C1-C2-C3-C4 -175°; C5-C6-O7-C8 86°; C6-O7-C8-C9 177°; C6-C11-O12-C13 -154°; C2 on C3 axial; O7 on C6 equatorial; O12 on C11 equatorial | 5.61
5: C1-C2-C3-C4 -63°; C5-C6-O7-C8 84°; C6-O7-C8-C9 -180°; C6-C11-O12-C13 -100°; C2 on C3 axial; O7 on C6 equatorial; O12 on C11 equatorial | 6.04

CC[C@@H]1CC[C@H](OC(C)=O)[C@H](OC)C1:

1: C1-C2-C3-C4 -174°; C5-C6-O7-C8 142°; C6-O7-C8-C9 173°; C6-C11-O12-C13 78°; C2 on C3 equatorial; O7 on C6 axial; O12 on C11 equatorial | 0.00
2: C1-C2-C3-C4 -63°; C5-C6-O7-C8 141°; C6-O7-C8-C9 173°; C6-C11-O12-C13 78°; C2 on C3 equatorial; O7 on C6 axial; O12 on C11 equatorial | 0.16
3: C1-C2-C3-C4 -174°; C5-C6-O7-C8 90°; C6-O7-C8-C9 178°; C6-C11-O12-C13 64°; C2 on C3 equatorial; O7 on C6 axial; O12 on C11 equatorial | 4.00
4: C1-C2-C3-C4 -62°; C5-C6-O7-C8 90°; C6-O7-C8-C9 179°; C6-C11-O12-C13 66°; C2 on C3 equatorial; O7 on C6 axial; O12 on C11 equatorial | 4.03
5: C1-C2-C3-C4 62°; C5-C6-O7-C8 90°; C6-O7-C8-C9 180°; C6-C11-O12-C13 66°; C2 on C3 equatorial; O7 on C6 axial; O12 on C11 equatorial | 7.10